Electron affinities of radicals, computed (isolated molecules, 298.15 K, from a machine-learned potential, ±0.4 kcal/mol):

radical: anion | electron affinity (kcal/mol)
- [O]CC(Cl)C(F)(F)F: [O-]CC(Cl)C(F)(F)F | 60.4
- [O]CC(Cl)C(F)F: [O-]CC(Cl)C(F)F | 63.0